**Calculated reaction enthalpies from bond strengths (isolated molecules, 298.15 K, bond dissociation enthalpies in kJ/mol, ±2 kJ/mol)**

C=CCC=CCC=O + methane (C) → propene (C=CC) + CC=CCC=O; broken C-C in C=CCC=CCC=O 358.7, C-H in methane (C) 438.0; formed C-C in propene (C=CC) 423.0, C-H in CC=CCC=O 365.7; ΔH 796.7 - 788.7 = 8.0 kJ/mol

CCC=CCC=O + hydrogen chloride (Cl) → O=CCl + CC=CCC; broken C-C in CCC=CCC=O 286.6, Cl-H in hydrogen chloride (Cl) 431.1; formed C-Cl in O=CCl 347.1, C-H in CC=CCC 364.7; ΔH 717.7 - 711.8 = 5.9 kJ/mol

CN(C)C=CCC=O + water (O) → CN(C)C=CCC(=O)O + hydrogen ([H][H]); broken C-H in CN(C)C=CCC=O 372.5, O-H in water (O) 496.4; formed C-O in CN(C)C=CCC(=O)O 455.0, H-H in hydrogen ([H][H]) 435.4; ΔH 868.9 - 890.4 = -21.5 kJ/mol

COC=CCC=O + hydrogen peroxide (OO) → COC=CC(O)C=O + water (O); broken C-H in COC=CCC=O 325.9, O-O in hydrogen peroxide (OO) 209.5; formed C-O in COC=CC(O)C=O 313.6, H-O in water (O) 496.4; ΔH 535.4 - 810.0 = -274.6 kJ/mol

CP(C)C(C=O)C=CN + hydrogen chloride (Cl) → NC=CCl + CP(C)CC=O; broken C-C in CP(C)C(C=O)C=CN 378.9, Cl-H in hydrogen chloride (Cl) 431.1; formed C-Cl in NC=CCl 411.2, C-H in CP(C)CC=O 366.0; ΔH 810.0 - 777.2 = 32.8 kJ/mol